## Calculated bond lengths and angles (gas phase, atoms numbered as in the SMILES, hydrogens last)

### COc1ccc(BCc2ccc(C)cc2)cc1

bond,length (Å)
C1-O2,1.416
O2-C3,1.353
C3:C4,1.394
C4:C5,1.391
C5:C6,1.401
C6-B7,1.539
B7-C8,1.572
C8-C9,1.514
C9:C10,1.394
C10:C11,1.391
C11:C12,1.393
C12-C13,1.503
C12:C14,1.395
C14:C15,1.389
C6:C16,1.409
C16:C17,1.380
C17:C3,1.400
C15:C9,1.397
C1-H18,1.091
C1-H19,1.091
C1-H20,1.084
C4-H21,1.079
C5-H22,1.083
B7-H23,1.197
C8-H24,1.090
C8-H25,1.090
C10-H26,1.083
C11-H27,1.083
C13-H28,1.089
C13-H29,1.091
C13-H30,1.088
C14-H31,1.083
C15-H32,1.083
C16-H33,1.082
C17-H34,1.081

angle,value (degrees)
C1-O2-C3,117.2
O2-C3-C4,124.3
O2-C3-C17,115.6
C4-C3-C17,120.1
C3-C4-C5,119.0
C4-C5-C6,122.5
C5-C6-B7,119.6
C5-C6-C16,116.7
B7-C6-C16,123.6
C6-B7-C8,124.5
B7-C8-C9,102.8
C8-C9-C10,121.3
C8-C9-C15,120.7
C10-C9-C15,117.9

### O=C(O)C1C=CC=C1

bond,length (Å)
O1=C2,1.201
C2-O3,1.351
C2-C4,1.509
C4-C5,1.499
C5=C6,1.344
C6-C7,1.467
C7=C8,1.344
C8-C4,1.509
O3-H9,0.965
C4-H10,1.097
C5-H11,1.077
C6-H12,1.079
C7-H13,1.079
C8-H14,1.077

angle,value (degrees)
O1-C2-O3,122.7
O1-C2-C4,126.4
O3-C2-C4,110.9
C2-C4-C5,114.6
C2-C4-C8,113.1
C5-C4-C8,103.3
C4-C5-C6,109.1
C5-C6-C7,109.4
C6-C7-C8,109.4
C7-C8-C4,108.8